**Calculated conformers (isolated molecules, atoms numbered as in the SMILES, hydrogens last, machine-learned potential, ±0.4 kJ/mol)**

**CP(C)OB(O)c1ccc(CC[C@@H]2CCCS2)cc1**

| conformer | shape | relative energy (kJ/mol) |
| --- | --- | --- |
| 1 | C1-P2-O4-B5 130°; P2-O4-B5-O6 0°; O4-B5-O6-H26 0°; O4-B5-C7-C8 179°; C9-C10-C11-C12 78° | 0.0 |
| 2 | C1-P2-O4-B5 130°; P2-O4-B5-O6 2°; O4-B5-O6-H26 0°; O4-B5-C7-C8 -178°; C9-C10-C11-C12 63° | 5.4 |
| 3 | C1-P2-O4-B5 -79°; P2-O4-B5-O6 10°; O4-B5-O6-H26 -178°; O4-B5-C7-C8 -179°; C9-C10-C11-C12 83° | 9.6 |
| 4 | C1-P2-O4-B5 -179°; P2-O4-B5-O6 9°; O4-B5-O6-H26 -179°; O4-B5-C7-C8 -2°; C9-C10-C11-C12 108° | 15.7 |

**CP(C)OB(O)c1cccc(N)c1/C=N/O**

| conformer | shape | relative energy (kJ/mol) |
| --- | --- | --- |
| 1 | C1-P2-O4-B5 126°; P2-O4-B5-O6 1°; O4-B5-O6-H23 1°; O4-B5-C7-C8 -155°; C10-C11-N12-H27 19°; hydrogen bond N12-H···N15 1.95 Å | 0.0 |
| 2 | C1-P2-O4-B5 -79°; P2-O4-B5-O6 -177°; O4-B5-O6-H23 179°; O4-B5-C7-C8 -75°; C10-C11-N12-H27 166°; hydrogen bond N12-H···N15 1.97 Å | 10.8 |
| 3 | C1-P2-O4-B5 131°; P2-O4-B5-O6 0°; O4-B5-O6-H23 0°; O4-B5-C7-C8 16°; C10-C11-N12-H27 18°; hydrogen bond N12-H···N15 1.92 Å | 14.2 |
| 4 | C1-P2-O4-B5 133°; P2-O4-B5-O6 178°; O4-B5-O6-H23 179°; O4-B5-C7-C8 108°; C10-C11-N12-H27 16° | 14.5 |

**CP(C)OB(O)c1cccc(N)c1/C=N\O**

| conformer | shape | relative energy (kJ/mol) |
| --- | --- | --- |
| 1 | C1-P2-O4-B5 132°; P2-O4-B5-O6 -2°; O4-B5-O6-H23 0°; O4-B5-C7-C8 -174°; C10-C11-N12-H27 142°; hydrogen bond N12-H···O16 2.03 Å | 0.0 |
| 2 | C1-P2-O4-B5 -134°; P2-O4-B5-O6 1°; O4-B5-O6-H23 0°; O4-B5-C7-C8 -10°; C10-C11-N12-H27 15°; hydrogen bond N12-H···O16 2.04 Å | 2.4 |
| 3 | C1-P2-O4-B5 88°; P2-O4-B5-O6 -28°; O4-B5-O6-H23 177°; O4-B5-C7-C8 126°; C10-C11-N12-H27 16° | 3.5 |
| 4 | C1-P2-O4-B5 80°; P2-O4-B5-O6 -12°; O4-B5-O6-H23 175°; O4-B5-C7-C8 150°; C10-C11-N12-H27 143°; hydrogen bond N12-H···O16 2.05 Å | 7.0 |

**CP(C)OB(O)c1cccc([Si](C)(C)C)c1**

| conformer | shape | relative energy (kJ/mol) |
| --- | --- | --- |
| 1 | C1-P2-O4-B5 -130°; P2-O4-B5-O6 0°; O4-B5-O6-H23 0°; O4-B5-C7-C8 -179°; C10-C11-Si12-C13 -175° | 0.0 |
| 2 | C1-P2-O4-B5 -128°; P2-O4-B5-O6 1°; O4-B5-O6-H23 0°; O4-B5-C7-C8 -179°; C10-C11-Si12-C13 111° | 0.0 |
| 3 | C1-P2-O4-B5 130°; P2-O4-B5-O6 -1°; O4-B5-O6-H23 0°; O4-B5-C7-C8 -179°; C10-C11-Si12-C13 70° | 0.1 |
| 4 | C1-P2-O4-B5 130°; P2-O4-B5-O6 -1°; O4-B5-O6-H23 0°; O4-B5-C7-C8 0°; C10-C11-Si12-C13 -9° | 0.2 |